Conformers (calculated, gas phase, atoms numbered as in the SMILES, hydrogens last, machine-learned potential, ±0.4 kJ/mol):

Cl[C@H](Nc1ncccn1)Sc1nnsn1:

| conformer | shape | relative energy (kJ/mol) |
| --- | --- | --- |
| 1 | Cl1-C2-N3-C4 84°; C2-N3-C4-N5 11°; Cl1-C2-S10-C11 -171°; C2-S10-C11-N12 20° | 0.00 |
| 2 | Cl1-C2-N3-C4 144°; C2-N3-C4-N5 168°; Cl1-C2-S10-C11 64°; C2-S10-C11-N12 19°; hydrogen bond N3-H···N12 2.24 Å | 3.61 |
| 3 | Cl1-C2-N3-C4 153°; C2-N3-C4-N5 165°; Cl1-C2-S10-C11 64°; C2-S10-C11-N12 18°; hydrogen bond N3-H···N12 2.25 Å | 3.75 |
| 4 | Cl1-C2-N3-C4 150°; C2-N3-C4-N5 172°; Cl1-C2-S10-C11 -71°; C2-S10-C11-N12 -14° | 8.44 |

Cl[C@H](OCc1nccs1)c1cncnc1:

| conformer | shape | relative energy (kJ/mol) |
| --- | --- | --- |
| 1 | Cl1-C2-O3-C4 72°; C2-O3-C4-C5 75°; O3-C4-C5-N6 -84°; Cl1-C2-C10-C11 -100° | 0.00 |
| 2 | Cl1-C2-O3-C4 70°; C2-O3-C4-C5 71°; O3-C4-C5-N6 -91°; Cl1-C2-C10-C11 77° | 0.21 |
| 3 | Cl1-C2-O3-C4 67°; C2-O3-C4-C5 168°; O3-C4-C5-N6 163°; Cl1-C2-C10-C11 -83° | 3.41 |
| 4 | Cl1-C2-O3-C4 69°; C2-O3-C4-C5 180°; O3-C4-C5-N6 -163°; Cl1-C2-C10-C11 -81° | 3.54 |
| 5 | Cl1-C2-O3-C4 -71°; C2-O3-C4-C5 -88°; O3-C4-C5-N6 126°; Cl1-C2-C10-C11 -167° | 7.31 |

Cl[C@H](S[C@H]1CCCCN1)c1ccccn1:

| conformer | shape | relative energy (kJ/mol) |
| --- | --- | --- |
| 1 | Cl1-C2-S3-C4 70°; C2-S3-C4-C5 152°; Cl1-C2-C10-C11 59°; S3 on C4 axial | 0.00 |
| 2 | Cl1-C2-S3-C4 -55°; C2-S3-C4-C5 145°; Cl1-C2-C10-C11 -112°; S3 on C4 axial; hydrogen bond N9-H···N15 2.16 Å | 4.22 |
| 3 | Cl1-C2-S3-C4 89°; C2-S3-C4-C5 -68°; Cl1-C2-C10-C11 48°; S3 on C4 equatorial | 6.49 |
| 4 | Cl1-C2-S3-C4 -172°; C2-S3-C4-C5 -179°; Cl1-C2-C10-C11 47°; S3 on C4 equatorial | 7.42 |
| 5 | Cl1-C2-S3-C4 66°; C2-S3-C4-C5 144°; Cl1-C2-C10-C11 61°; S3 on C4 equatorial | 7.65 |